## Calculated conformers (gas phase, atoms numbered as in the SMILES, hydrogens last, ±0.1 kcal/mol)

### CN(c1ccccc1)[C@@H]1[C@@H](N)NC[C@@H]([N+](=O)[O-])CC[C@H]1NCCO

conformer: shape, ΔE (kcal/mol)
1: C1-N2-C3-C4 -175°; C1-N2-C9-C10 81°; C9-C10-N11-H35 -164°; C13-C14-N15-O16 48°; C19-C20-N21-C22 -71°, 0.00
2: C1-N2-C3-C4 169°; C1-N2-C9-C10 51°; C9-C10-N11-H35 -37°; C13-C14-N15-O16 59°; C19-C20-N21-C22 -78°; hydrogen bond O24-H···N21 2.26 Å, 0.61
3: C1-N2-C3-C4 178°; C1-N2-C9-C10 58°; C9-C10-N11-H35 49°; C13-C14-N15-O16 -114°; C19-C20-N21-C22 63°; hydrogen bond O24-H···N21 2.24 Å, 2.08
4: C1-N2-C3-C4 10°; C1-N2-C9-C10 81°; C9-C10-N11-H35 -46°; C13-C14-N15-O16 57°; C19-C20-N21-C22 58°, 3.15
5: C1-N2-C3-C4 -169°; C1-N2-C9-C10 -116°; C9-C10-N11-H35 -177°; C13-C14-N15-O16 66°; C19-C20-N21-C22 -139°, 3.61

### CN(c1ccccc1)[C@@H]1[C@@H](N)NC[C@H]([N+](=O)[O-])CC[C@H]1NCCO

1: C1-N2-C3-C4 -11°; C1-N2-C9-C10 -125°; C9-C10-N11-H35 -163°; C13-C14-N15-O16 97°; C19-C20-N21-C22 -82°, 0.00
2: C1-N2-C3-C4 -12°; C1-N2-C9-C10 -117°; C9-C10-N11-H35 -44°; C13-C14-N15-O16 -75°; C19-C20-N21-C22 56°; hydrogen bond O24-H···N21 2.20 Å, 0.13
3: C1-N2-C3-C4 -174°; C1-N2-C9-C10 -109°; C9-C10-N11-H35 -176°; C13-C14-N15-O16 -60°; C19-C20-N21-C22 -61°, 0.21
4: C1-N2-C3-C4 173°; C1-N2-C9-C10 -120°; C9-C10-N11-H35 -72°; C13-C14-N15-O16 -81°; C19-C20-N21-C22 -79°, 2.85
5: C1-N2-C3-C4 -6°; C1-N2-C9-C10 51°; C9-C10-N11-H35 -84°; C13-C14-N15-O16 -66°; C19-C20-N21-C22 -58°, 3.61

### CN(c1ccccc1)[C@@H]1[C@@H](NCCO)CC[C@H]([N+](=O)[O-])CN[C@@H]1N

1: C1-N2-C3-C4 1°; C1-N2-C9-C10 -111°; C9-C10-N11-C12 -167°; C10-N11-C12-C13 84°; N11-C12-C13-O14 65°, 0.00
2: C1-N2-C3-C4 170°; C1-N2-C9-C10 45°; C9-C10-N11-C12 61°; C10-N11-C12-C13 178°; N11-C12-C13-O14 63°, 0.12
3: C1-N2-C3-C4 170°; C1-N2-C9-C10 47°; C9-C10-N11-C12 55°; C10-N11-C12-C13 103°; N11-C12-C13-O14 52°; hydrogen bond O14-H···N11 2.22 Å, 0.92
4: C1-N2-C3-C4 12°; C1-N2-C9-C10 -120°; C9-C10-N11-C12 -154°; C10-N11-C12-C13 174°; N11-C12-C13-O14 175°, 2.10
5: C1-N2-C3-C4 8°; C1-N2-C9-C10 58°; C9-C10-N11-C12 -154°; C10-N11-C12-C13 -177°; N11-C12-C13-O14 -177°, 2.39